Conformers, calculated (isolated molecules, atoms numbered as in the SMILES, hydrogens last, ±0.4 kJ/mol)

CS[C@H]1C(=O)N[C@@H]1C(C)C:

conformer	shape	energy above the lowest (kJ/mol)
1	C1-S2-C3-C4 70°; N6-C7-C8-C9 -172°	0.00
2	C1-S2-C3-C4 -41°; N6-C7-C8-C9 64°	0.62
3	C1-S2-C3-C4 -40°; N6-C7-C8-C9 -49°	4.95
4	C1-S2-C3-C4 72°; N6-C7-C8-C9 -50°	5.42

CS[C@H]1C(=O)N[C@H]1C=O:

conformer	shape	energy above the lowest (kJ/mol)
1	C1-S2-C3-C4 68°; N6-C7-C8-O9 -15°	0.00
2	C1-S2-C3-C4 -180°; N6-C7-C8-O9 -161°	0.24
3	C1-S2-C3-C4 70°; N6-C7-C8-O9 -149°	2.52

CS[C@H]1C(=O)N[C@@H]1C=O:

conformer	shape	energy above the lowest (kJ/mol)
1	C1-S2-C3-C4 -40°; N6-C7-C8-O9 3°	0.00
2	C1-S2-C3-C4 -40°; N6-C7-C8-O9 145°	2.18
3	C1-S2-C3-C4 71°; N6-C7-C8-O9 7°	2.80
4	C1-S2-C3-C4 72°; N6-C7-C8-O9 144°	3.52